Reaction enthalpies from bond strengths, calculated (isolated molecules, 298.15 K, bond dissociation enthalpies in kJ/mol, from a machine-learned potential, ±2 kJ/mol)

CC(C)CC(C)CCl + water, O -> methanol, CO + CCCC(C)CCl
Broken: C-C in CC(C)CC(C)CCl 367.9, O-H in water, O 496.4
Formed: C-O in methanol, CO 384.1, C-H in CCCC(C)CCl 412.0
ΔH = 864.3 - 796.1 = 68.2 kJ/mol

CC(C)CC(C)CS + hydrogen fluoride, F -> fluoromethane, CF + CC(C)CCCS
Broken: C-C in CC(C)CC(C)CS 365.0, F-H in hydrogen fluoride, F 570.3
Formed: C-F in fluoromethane, CF 461.5, C-H in CC(C)CCCS 408.7
ΔH = 935.3 - 870.2 = 65.1 kJ/mol